Calculated geometry (isolated molecules, Å, at the energy minimum)

30
C10H15NO2SSi
H 0.2008 -1.4824 4.1848
O 3.4275 -0.1556 -1.8803
C 1.6446 1.4337 -2.1987
C -1.0593 -1.4879 0.3722
C 0.1778 1.1711 -2.3326
C 2.4191 0.3438 -1.4827
H -1.4733 -1.6156 3.6524
H 0.4019 1.3176 2.8661
C -2.1305 1.3138 -2.0767
H 2.3486 -1.9653 2.0946
H -2.1191 -1.3389 0.5867
C -0.2273 0.9586 2.0511
C -0.4386 -1.7975 3.3589
H -1.2647 1.1875 2.3022
C -2.0430 0.2683 -2.9489
C 1.7975 -1.2843 1.4485
O 1.7945 0.0435 -0.3099
S -0.4155 -0.0884 -3.3442
H -0.8220 -0.9533 -0.5470
H -0.6988 2.6603 -1.0499
H -0.8991 -2.5529 0.2006
H -0.3150 -2.8739 3.2312
C -0.8531 1.8301 -1.7235
H -2.8427 -0.3061 -3.3841
H -3.0659 1.7027 -1.7057
H 2.1223 1.5635 -3.1673
H 1.7771 2.3555 -1.6304
H 0.0357 1.5044 1.1465
N 2.5451 -0.8774 0.4951
Si -0.0246 -0.8746 1.7908
SMILES: C[Si](C)(C)/C=N\OC(=O)Cc1cccs1

29
C11H12F3NO2
C 0.2752 -2.2092 0.3163
H -1.4908 -3.0018 1.2626
C 1.9535 1.4528 -1.1812
C -1.4209 0.2145 0.0395
C 2.1773 -0.8597 -0.5655
F -2.6203 2.7558 0.5715
C 0.6242 1.4143 -0.7957
O -1.5738 0.9397 1.3207
C -2.6505 1.7097 1.4343
C 0.8404 -0.9034 -0.1886
H 2.3595 2.3820 -1.5566
H -2.9746 -1.1290 0.6321
H -0.8720 2.5683 -0.4170
H 4.6541 -0.3679 -1.0825
H 2.7859 -1.7505 -0.4692
H -1.9966 0.7656 -0.7068
F -2.7023 2.2052 2.6559
O -0.0698 2.5754 -0.9440
H -2.0704 -1.6272 -0.7930
C -1.9769 -1.1866 0.2034
C 0.0350 0.2359 -0.3104
H -0.8760 -1.5339 2.0098
H 0.1165 -2.8708 -0.5410
H 1.0162 -2.6957 0.9513
H 4.4952 1.2355 -1.5072
N 4.0639 0.3269 -1.5069
C -1.0419 -2.0316 1.0524
F -3.8024 1.0755 1.1870
C 2.7422 0.3101 -1.0712
SMILES: Nc1cc(O)c2c(c1)CCC[C@H]2OC(F)(F)F